Computed positions (Å), relaxed molecules. Atoms in the order of the SMILES, hydrogens last

atom x y z
C1 1.621 1.043 -1.769
C2 1.444 0.126 -0.596
O3 2.351 -0.185 0.143
C4 0.044 -0.415 -0.338
C5 0.037 -1.932 -0.134
O6 -1.075 -2.207 0.735
C7 -1.422 -1.096 1.419
O8 -2.308 -1.069 2.219
C9 -0.532 0.061 0.994
C10 -1.305 1.353 0.945
F11 -0.455 2.364 0.511
H12 1.325 0.528 -2.684
H13 0.962 1.902 -1.651
H14 2.654 1.366 -1.839
H15 -0.632 -0.139 -1.149
H16 -0.121 -2.492 -1.050
H17 0.955 -2.255 0.353
H18 0.276 0.137 1.728
H19 -1.688 1.619 1.926
H20 -2.131 1.290 0.237

SMILES: CC(=O)[C@H]1COC(=O)[C@@H]1CF

---

atom x y z
Cl1 -5.644 0.710 -0.107
C2 -3.976 1.165 -0.173
C3 -3.024 0.219 -0.524
C4 -1.685 0.587 -0.572
C5 -1.298 1.889 -0.265
C6 0.149 2.304 -0.345
O7 1.040 1.211 -0.178
C8 1.098 0.731 1.089
C9 1.581 -0.478 1.405
C10 2.057 -1.528 0.511
C11 2.387 -2.776 1.052
C12 2.820 -3.796 0.219
N13 2.952 -3.672 -1.104
C14 2.645 -2.479 -1.618
C15 2.203 -1.391 -0.875
C16 -2.269 2.821 0.094
C17 -3.612 2.469 0.137
H18 -3.329 -0.791 -0.755
H19 -0.936 -0.147 -0.837
H20 0.362 3.076 0.400
H21 0.381 2.710 -1.329
H22 0.738 1.403 1.859
H23 1.594 -0.706 2.462
H24 2.299 -2.949 2.115
H25 3.073 -4.764 0.634
H26 2.758 -2.383 -2.691
H27 1.983 -0.457 -1.365
H28 -1.979 3.832 0.346
H29 -4.367 3.188 0.416

SMILES: Clc1ccc(CO/C=C\c2ccncc2)cc1

---

atom x y z
F1 -1.679 0.229 -1.990
C2 -0.355 0.557 -2.211
C3 0.237 1.085 -0.918
Cl4 1.908 1.619 -1.325
C5 0.232 0.105 0.199
C6 -0.378 0.259 1.412
C7 -0.230 -0.879 2.251
C8 0.492 -1.870 1.651
S9 0.995 -1.431 0.075
H10 -0.314 1.319 -2.987
H11 0.174 -0.338 -2.539
H12 -0.300 1.978 -0.606
H13 -0.916 1.154 1.687
H14 -0.635 -0.956 3.247
H15 0.765 -2.831 2.052

SMILES: FC[C@H](Cl)c1cccs1

---

atom x y z
C1 -0.455 1.318 -1.488
C2 -0.339 -0.053 -0.824
C3 -1.642 -0.826 -1.042
C4 0.804 -0.832 -1.479
C5 -0.162 0.151 0.689
C6 0.069 -1.094 1.546
O7 0.546 -0.596 2.811
C8 1.049 0.651 2.667
O9 1.508 1.285 3.568
C10 0.935 1.062 1.197
F11 2.163 0.785 0.610
H12 -1.261 1.904 -1.042
H13 0.473 1.882 -1.398
H14 -0.673 1.203 -2.550
H15 -1.591 -1.824 -0.604
H16 -2.491 -0.302 -0.599
H17 -1.835 -0.943 -2.108
H18 0.582 -0.956 -2.540
H19 1.754 -0.315 -1.385
H20 0.910 -1.829 -1.053
H21 -1.085 0.615 1.058
H22 -0.837 -1.659 1.745
H23 0.830 -1.752 1.129
H24 0.747 2.126 1.092

SMILES: CC(C)(C)[C@H]1COC(=O)[C@H]1F

---

atom x y z
O1 0.404 -1.825 0.341
C2 -0.335 -1.029 0.856
O3 -1.341 -1.381 1.675
C4 -0.244 0.464 0.699
C5 0.749 0.845 -0.378
C6 0.249 0.484 -1.741
O7 -0.821 0.088 -2.050
F8 1.199 0.699 -2.672
H9 -1.322 -2.345 1.733
H10 0.056 0.878 1.663
H11 -1.238 0.850 0.481
H12 0.937 1.920 -0.378
H13 1.707 0.351 -0.230

SMILES: O=C(O)CCC(=O)F

---

atom x y z
C1 -1.610 2.867 -2.077
O2 -0.453 2.759 -1.273
C3 -0.298 1.606 -0.570
C4 0.851 1.524 0.218
C5 1.095 0.388 0.969
C6 0.205 -0.687 0.956
C7 0.493 -1.946 1.739
C8 1.154 -2.963 0.846
O9 0.593 -3.862 0.277
O10 2.477 -2.729 0.713
C11 -0.932 -0.594 0.166
C12 -1.195 0.541 -0.598
H13 -1.552 3.839 -2.556
H14 -2.517 2.813 -1.473
H15 -1.636 2.087 -2.840
H16 1.533 2.361 0.227
H17 1.992 0.332 1.572
H18 1.148 -1.726 2.579
H19 -0.430 -2.388 2.107
H20 2.803 -3.381 0.081
H21 -1.629 -1.422 0.135
H22 -2.090 0.579 -1.199

SMILES: COc1ccc(CC(=O)O)cc1